Bonds broken and formed, calculated (gas phase, 298.15 K, bond dissociation enthalpies in kcal/mol, machine-learned potential, ±0.6 kcal/mol):

Nc1ccc(-c2ccc(C3CO3)[nH]2)cc1 + CCl -> C + Nc1ccc(-c2ccc(C3OC3Cl)[nH]2)cc1: ΔH -6.7 kcal/mol
  broken: H-C in Nc1ccc(-c2ccc(C3CO3)[nH]2)cc1 102.7, C-Cl in CCl 83.6
  formed: H-C in C 104.7, C-Cl in Nc1ccc(-c2ccc(C3OC3Cl)[nH]2)cc1 88.3